**Bond lengths and angles (computed, isolated molecules, atoms numbered as in the SMILES, hydrogens last)**

**CC[C@H](OCCS)C(=O)[C@@]1(C)C[C@H](S(C)(=O)=O)CN1**

| bond | length (Å) |
| --- | --- |
| C1-C2 | 1.522 |
| C2-C3 | 1.527 |
| C3-O4 | 1.413 |
| O4-C5 | 1.422 |
| C5-C6 | 1.511 |
| C6-S7 | 1.809 |
| C3-C8 | 1.536 |
| C8=O9 | 1.215 |
| C8-C10 | 1.547 |
| C10-C11 | 1.525 |
| C10-C12 | 1.534 |
| C12-C13 | 1.523 |
| C13-S14 | 1.772 |
| S14-C15 | 1.765 |
| S14=O16 | 1.439 |
| S14=O17 | 1.434 |
| C13-C18 | 1.530 |
| C18-N19 | 1.476 |
| N19-C10 | 1.470 |

| angle | value (degrees) |
| --- | --- |
| C1-C2-C3 | 114.0 |
| C2-C3-O4 | 108.0 |
| C2-C3-C8 | 112.4 |
| O4-C3-C8 | 114.0 |
| C3-O4-C5 | 112.3 |
| O4-C5-C6 | 108.3 |
| C5-C6-S7 | 111.5 |
| C3-C8-O9 | 117.2 |
| C3-C8-C10 | 123.1 |
| O9-C8-C10 | 119.7 |
| C8-C10-C11 | 110.4 |
| C8-C10-C12 | 111.2 |
| C8-C10-N19 | 109.4 |
| C11-C10-C12 | 111.2 |

**COCC(C=O)C=O**

| bond | length (Å) |
| --- | --- |
| C1-O2 | 1.411 |
| O2-C3 | 1.409 |
| C3-C4 | 1.511 |
| C4-C5 | 1.523 |
| C5=O6 | 1.204 |
| C4-C7 | 1.514 |
| C7=O8 | 1.206 |

| angle | value (degrees) |
| --- | --- |
| C1-O2-C3 | 111.9 |
| O2-C3-C4 | 106.4 |
| C3-C4-C5 | 111.8 |
| C3-C4-C7 | 112.1 |
| C5-C4-C7 | 111.3 |
| C4-C5-O6 | 122.4 |
| C4-C7-O8 | 122.7 |

**C=C[C@H](O)/C=C/C(=O)N(C)C**

| bond | length (Å) |
| --- | --- |
| C1=C2 | 1.332 |
| C2-C3 | 1.502 |
| C3-O4 | 1.422 |
| C3-C5 | 1.494 |
| C5=C6 | 1.333 |
| C6-C7 | 1.491 |
| C7=O8 | 1.225 |
| C7-N9 | 1.364 |
| N9-C10 | 1.448 |
| N9-C11 | 1.448 |

| angle | value (degrees) |
| --- | --- |
| C1-C2-C3 | 123.5 |
| C2-C3-O4 | 110.7 |
| C2-C3-C5 | 110.5 |
| O4-C3-C5 | 108.9 |
| C3-C5-C6 | 124.5 |
| C5-C6-C7 | 119.0 |
| C6-C7-O8 | 121.1 |
| C6-C7-N9 | 117.0 |
| O8-C7-N9 | 121.9 |
| C7-N9-C10 | 119.0 |
| C7-N9-C11 | 125.2 |
| C10-N9-C11 | 115.8 |